Calculated positions (Å), relaxed molecules. Atoms in the order of the SMILES, hydrogens last

OC[C@@H]1C[C@H]1/C=C/c1ccncc1

Positions:
O1 -1.406 -0.602 -3.776
C2 -2.444 -0.085 -2.959
C3 -2.064 -0.056 -1.509
C4 -2.703 0.951 -0.597
C5 -1.254 1.106 -1.009
C6 -0.181 0.951 -0.003
C7 0.435 -0.200 0.291
C8 1.484 -0.380 1.299
C9 2.118 -1.615 1.417
C10 3.119 -1.789 2.367
N11 3.529 -0.828 3.197
C12 2.916 0.356 3.082
C13 1.906 0.626 2.173
H14 -0.609 -0.100 -3.586
H15 -3.299 -0.739 -3.122
H16 -2.728 0.924 -3.281
H17 -1.847 -1.022 -1.077
H18 -2.894 0.649 0.422
H19 -3.421 1.638 -1.020
H20 -1.085 1.901 -1.727
H21 0.102 1.857 0.521
H22 0.165 -1.095 -0.260
H23 1.836 -2.438 0.775
H24 3.615 -2.746 2.464
H25 3.251 1.128 3.763
H26 1.458 1.609 2.157

Double bond: C6=C7
Aromatic bonds: C8:C9, C8:C13, C9:C10, C10:N11, N11:C12, C12:C13

FC(F)/C=C\OCCc1ccccc1

Positions:
F1 -2.471 1.468 1.751
C2 -1.550 2.272 1.137
F3 -2.102 3.519 1.109
C4 -0.290 2.276 1.916
C5 0.883 1.925 1.389
O6 1.029 1.614 0.081
C7 2.102 0.716 -0.194
C8 1.776 -0.704 0.250
C9 0.537 -1.235 -0.418
C10 0.609 -1.825 -1.679
C11 -0.542 -2.267 -2.322
C12 -1.782 -2.122 -1.710
C13 -1.864 -1.536 -0.452
C14 -0.710 -1.099 0.189
H15 -1.430 1.927 0.114
H16 -0.344 2.577 2.950
H17 1.791 1.901 1.985
H18 3.011 1.076 0.297
H19 2.241 0.761 -1.271
H20 2.636 -1.333 0.015
H21 1.650 -0.718 1.334
H22 1.572 -1.942 -2.161
H23 -0.469 -2.727 -3.299
H24 -2.677 -2.464 -2.209
H25 -2.823 -1.413 0.031
H26 -0.781 -0.645 1.169

Double bond: C4=C5
Aromatic bonds: C9:C10, C9:C14, C10:C11, C11:C12, C12:C13, C13:C14